**Acidities, calculated (isolated molecules, 298.15 K, ±0.02 eV)**

**Nc1conn1**

| ion formed | atom | deprotonation enthalpy (eV) |
| --- | --- | --- |
| [NH-]c1conn1 | N | 15.642 |

**Nc1csnn1**

| ion formed | atom | deprotonation enthalpy (eV) |
| --- | --- | --- |
| [NH-]c1csnn1 | N | 15.576 |

**Nc1n[nH]c(CC(O)CO)n1**

| ion formed | atom | deprotonation enthalpy (eV) |
| --- | --- | --- |
| Nc1n[n-]c(CC(O)CO)n1 | N | 14.601 |
| Nc1n[nH]c(CC([O-])CO)n1 | O | 14.926 |
| [NH-]c1n[nH]c(CC(O)CO)n1 | N | 15.773 |

**Nc1n[nH]nc1N**

| ion formed | atom | deprotonation enthalpy (eV) |
| --- | --- | --- |
| [NH-]c1n[nH]nc1N | N | 15.710 |

**Nc1nc(F)sc1CN(Cc1ccccc1)C(=O)O**

| ion formed | atom | deprotonation enthalpy (eV) |
| --- | --- | --- |
| Nc1nc(F)sc1CN(Cc1ccccc1)C(=O)[O-] | O | 14.308 |

**Nc1ncc(C#CC2(OC(F)(F)F)OCSC(CCO)C2O)s1**

| ion formed | atom | deprotonation enthalpy (eV) |
| --- | --- | --- |
| [NH-]c1ncc(C#CC2(OC(F)(F)F)OCSC(CCO)C2O)s1 | N | 14.528 |
| Nc1ncc(C#CC2(OC(F)(F)F)OCSC(CCO)C2[O-])s1 | O | 14.647 |

**Nc1ncc(C=NO)[nH]1**

| ion formed | atom | deprotonation enthalpy (eV) |
| --- | --- | --- |
| Nc1ncc(C=NO)[n-]1 | N | 14.856 |
| [NH-]c1ncc(C=NO)[nH]1 | N | 15.285 |
| Nc1ncc(C=N[O-])[nH]1 | O | 15.380 |

**Nc1ncc(F)s1**

| ion formed | atom | deprotonation enthalpy (eV) |
| --- | --- | --- |
| [NH-]c1ncc(F)s1 | N | 15.197 |

**Nc1nccc(NO)n1**

| ion formed | atom | deprotonation enthalpy (eV) |
| --- | --- | --- |
| Nc1nccc([N-]O)n1 | N | 14.768 |
| Nc1nccc(N[O-])n1 | O | 15.129 |
| [NH-]c1nccc(NO)n1 | N | 15.390 |

**Nc1ncccc1NO**

| ion formed | atom | deprotonation enthalpy (eV) |
| --- | --- | --- |
| Nc1ncccc1[N-]O | N | 15.255 |
| Nc1ncccc1N[O-] | O | 15.434 |
| [NH-]c1ncccc1NO | N | 15.480 |

**Nc1nccnc1Cl**

| ion formed | atom | deprotonation enthalpy (eV) |
| --- | --- | --- |
| [NH-]c1nccnc1Cl | N | 15.234 |

**Nc1ncn[nH]1**

| ion formed | atom | deprotonation enthalpy (eV) |
| --- | --- | --- |
| Nc1ncn[n-]1 | N | 14.990 |